Calculated conformers (gas phase, atoms numbered as in the SMILES, hydrogens last, from a machine-learned potential, ±0.1 kcal/mol)

C1OC[C@H]([C@H]2CO2)O1

conformer	shape	relative energy (kcal/mol)
1	C3-C4-C5-C6 -133°	0.00
2	C3-C4-C5-C6 -21°	0.55
3	C3-C4-C5-C6 93°	1.37
4	C3-C4-C5-C6 -141°	1.65
5	C3-C4-C5-C6 90°	1.92

C1OC[C@H]([C@@H]2CO2)O1

conformer	shape	relative energy (kcal/mol)
1	C3-C4-C5-C6 148°	0.00
2	C3-C4-C5-C6 147°	0.62
3	C3-C4-C5-C6 35°	0.82